A distorted molecule, calculated positions (Å) and forces (eV/Å, ±0.009). Atoms in the order of the SMILES, hydrogens last

**C#CC/C=C/C=C\C(C)C**

Energy above the relaxed shape: 9.928 eV

24
positions, forces
C -2.813 -1.552 2.245 -9.528 -16.719 -7.152
C -2.332 -0.635 2.603 6.449 14.672 6.020
C -1.743 0.673 3.128 -1.999 -1.491 1.904
C -0.771 1.186 2.217 4.358 5.089 0.870
C -0.144 0.759 1.135 -3.543 -2.989 -3.783
C 0.909 1.404 0.219 -10.499 -9.628 -2.236
C 1.333 0.912 -0.877 -2.992 -5.027 -3.682
C 0.915 -0.373 -1.829 -4.368 0.231 13.467
C 1.793 -1.474 -1.645 7.619 5.989 0.435
C 0.184 -0.121 -2.945 0.987 2.811 -7.479
H -3.502 -2.564 1.746 2.862 3.879 2.021
H -1.358 0.466 4.179 0.235 0.022 -1.374
H -2.433 1.545 3.424 0.093 -1.623 -1.008
H -0.297 2.216 2.558 -1.016 -1.780 -0.095
H -0.896 -0.109 0.690 2.659 1.465 0.621
H 1.357 1.924 0.746 8.043 9.755 7.816
H 2.151 1.285 -1.218 5.216 2.592 -2.380
H -0.032 -0.779 -0.985 1.766 0.710 -1.713
H 2.923 -0.786 -2.165 -2.171 -2.393 0.572
H 2.363 -1.937 -0.859 -0.901 0.883 1.548
H 1.573 -2.183 -2.222 -1.590 -5.701 -5.162
H -0.609 0.703 -2.868 0.775 -1.946 -0.215
H 0.171 -0.978 -3.717 -1.190 1.049 1.514
H 1.056 0.427 -3.485 -1.266 0.150 -0.509